Bonds broken and formed, calculated (isolated molecules, 298.15 K, bond dissociation enthalpies in kJ/mol, machine-learned potential, ±2 kJ/mol)

CCc1cc(C(C)C)on1 + hydrogen chloride (Cl) -> CC(C)c1cc(Cl)no1 + ethane (CC): ΔH 52 kJ/mol
  broken: C-C in CCc1cc(C(C)C)on1 454, Cl-H in hydrogen chloride (Cl) 431
  formed: C-Cl in CC(C)c1cc(Cl)no1 410, C-H in ethane (CC) 423

CC(=O)OC1CC(C)CCC1=O + hydrogen sulfide (S) -> CC1CCC(=O)C(S)C1 + acetic acid (CC(=O)O): ΔH -15 kJ/mol
  broken: C-O in CC(=O)OC1CC(C)CCC1=O 338, S-H in hydrogen sulfide (S) 380
  formed: C-S in CC1CCC(=O)C(S)C1 276, O-H in acetic acid (CC(=O)O) 457